Calculated enthalpies of homolysis (gas phase, 298.15 K, from a machine-learned potential, ±2 kJ/mol)

**CC(C)(C)c1ccncc1S(C)(=O)=O**

bond	radicals formed	enthalpy of homolysis (kJ/mol)
C-H	CC(C)(C)c1[c]cncc1S(C)(=O)=O + hydrogen atom ([H])	461
C-H	CC(C)(C)c1c[c]ncc1S(C)(=O)=O + hydrogen atom ([H])	451
C-H	CC(C)(C)c1ccn[c]c1S(C)(=O)=O + hydrogen atom ([H])	443
C-H	[CH2]S(=O)(=O)c1cnccc1C(C)(C)C + hydrogen atom ([H])	435
C-H	[CH2]C(C)(C)c1ccncc1S(C)(=O)=O + hydrogen atom ([H])	418
C-C	tert-butyl radical (C[C](C)C) + CS(=O)(=O)c1[c]ccnc1	386
C-C	methyl radical ([CH3]) + C[C](C)c1ccncc1S(C)(=O)=O	313
C-S	CC(C)(C)c1[c]cncc1 + C[S](=O)=O	304
C-S	CC(C)(C)c1ccncc1[S](=O)=O + methyl radical ([CH3])	290

**OCCC1(O)CCO1**

bond	radicals formed	enthalpy of homolysis (kJ/mol)
O-H	[O]CCC1(O)CCO1 + hydrogen atom ([H])	442
O-H	[O]C1(CCO)CCO1 + hydrogen atom ([H])	439
C-H	OCCC1(O)[CH]CO1 + hydrogen atom ([H])	432
C-O	OCC[C]1CCO1 + hydroxyl radical ([OH])	426
C-H	OC[CH]C1(O)CCO1 + hydrogen atom ([H])	422
C-H	OCCC1(O)C[CH]O1 + hydrogen atom ([H])	403
C-O	hydroxyl radical ([OH]) + [CH2]CC1(O)CCO1	403
C-H	O[CH]CC1(O)CCO1 + hydrogen atom ([H])	397
C-C	[CH2]CO + O[C]1CCO1	387
C-C	[CH2]O + [CH2]C1(O)CCO1	377

**O=C(CS)NCC(F)(F)F**

bond	radicals formed	enthalpy of homolysis (kJ/mol)
C-F	O=C(CS)NC[C](F)F + fluorine atom ([F])	536
N-H	O=C(CS)[N]CC(F)(F)F + hydrogen atom ([H])	461
C-N	O=[C]CS + [NH]CC(F)(F)F	413
C-N	[NH]C(=O)CS + [CH2]C(F)(F)F	413
C-H	O=C(CS)N[CH]C(F)(F)F + hydrogen atom ([H])	397
C-C	[CH2]NC(=O)CS + F[C](F)F	387
S-H	O=C(C[S])NCC(F)(F)F + hydrogen atom ([H])	365
C-H	O=C([CH]S)NCC(F)(F)F + hydrogen atom ([H])	360
C-C	O=[C]NCC(F)(F)F + [CH2]S	348
C-S	[CH2]C(=O)NCC(F)(F)F + sulfanyl radical ([SH])	300

**NCc1cc2ccc(Br)cc2o1**

bond	radicals formed	enthalpy of homolysis (kJ/mol)
C-H	NCc1[c]c2ccc(Br)cc2o1 + hydrogen atom ([H])	503
C-H	NCc1cc2ccc(Br)[c]c2o1 + hydrogen atom ([H])	486
C-H	NCc1cc2c[c]c(Br)cc2o1 + hydrogen atom ([H])	479
C-H	NCc1cc2[c]cc(Br)cc2o1 + hydrogen atom ([H])	475
C-C	[CH2]N + Brc1ccc2c[c]oc2c1	441
N-H	[NH]Cc1cc2ccc(Br)cc2o1 + hydrogen atom ([H])	425
C-Br	NCc1cc2cc[c]cc2o1 + bromine atom ([Br])	343
C-H	N[CH]c1cc2ccc(Br)cc2o1 + hydrogen atom ([H])	332
C-N	amino radical ([NH2]) + [CH2]c1cc2ccc(Br)cc2o1	292

**SCOCS**

bond	radicals formed	enthalpy of homolysis (kJ/mol)
C-H	S[CH]OCS + hydrogen atom ([H])	401
S-H	[S]COCS + hydrogen atom ([H])	365
C-O	[CH2]S + [O]CS	338
C-S	sulfanyl radical ([SH]) + [CH2]OCS	308

**Cc1ccc(-c2cc(Cl)on2)cc1**

bond	radicals formed	enthalpy of homolysis (kJ/mol)
C-C	Cc1cc[c]cc1 + Clc1c[c]no1	519
C-H	Cc1ccc(-c2[c]c(Cl)on2)cc1 + hydrogen atom ([H])	509
C-H	Cc1[c]cc(-c2cc(Cl)on2)cc1 + hydrogen atom ([H])	472
C-H	Cc1c[c]c(-c2cc(Cl)on2)cc1 + hydrogen atom ([H])	470
C-C	methyl radical ([CH3]) + Clc1cc(-c2cc[c]cc2)no1	434
C-Cl	Cc1ccc(-c2c[c]on2)cc1 + chlorine atom ([Cl])	417
C-H	[CH2]c1ccc(-c2cc(Cl)on2)cc1 + hydrogen atom ([H])	371

**SC=CCl**

bond	radicals formed	enthalpy of homolysis (kJ/mol)
C-H	SC=[C]Cl + hydrogen atom ([H])	460
C-H	S[C]=CCl + hydrogen atom ([H])	445
C-Cl	[CH]=CS + chlorine atom ([Cl])	402
C-S	sulfanyl radical ([SH]) + [CH]=CCl	371
S-H	[S]C=CCl + hydrogen atom ([H])	338

**CC(=O)Oc1ccc(N(C)C)[nH]1**

bond	radicals formed	enthalpy of homolysis (kJ/mol)
C-H	CC(=O)Oc1[c]cc(N(C)C)[nH]1 + hydrogen atom ([H])	504
C-H	CC(=O)Oc1c[c]c(N(C)C)[nH]1 + hydrogen atom ([H])	500
C-O	CC([O])=O + CN(C)c1cc[c][nH]1	441
C-N	CC(=O)Oc1cc[c][nH]1 + C[N]C	423
C-H	[CH2]C(=O)Oc1ccc(N(C)C)[nH]1 + hydrogen atom ([H])	408
C-C	methyl radical ([CH3]) + CN(C)c1ccc(O[C]=O)[nH]1	403
C-H	[CH2]N(C)c1ccc(OC(C)=O)[nH]1 + hydrogen atom ([H])	383
N-H	CC(=O)OC1=CC=C(N(C)C)[N]1 + hydrogen atom ([H])	300
C-N	C[N]c1ccc(OC(C)=O)[nH]1 + methyl radical ([CH3])	249
C-O	acetyl radical (C[C]=O) + CN(C)c1ccc([O])[nH]1	219